# Geometry and vibrations, calculated (gas phase, Å, at the energy minimum)

## CS[C@@H]1CC[C@H](Cc2ccccc2)CNC1, C14H21NS

Vibrational wavenumbers, cm⁻¹: 25, 33, 53, 71, 90, 121, 163, 169, 199, 238, 255, 279, 321, 348, 354, 375, 412, 427, 473, 502, 581, 587, 628, 640, 693, 713, 743, 748, 768, 822, 834, 852, 861, 887, 902, 926, 953, 961, 974, 985, 988, 994, 1004, 1018, 1028, 1050, 1064, 1082, 1099, 1116, 1148, 1172, 1198, 1203, 1212, 1217, 1237, 1242, 1265, 1280, 1305, 1326, 1337, 1346, 1354, 1360, 1364, 1388, 1390, 1393, 1403, 1428, 1476, 1478, 1484, 1489, 1490, 1492, 1497, 1503, 1507, 1532, 1632, 1653, 2946, 2951, 3012, 3024, 3024, 3031, 3038, 3050, 3066, 3076, 3078, 3092, 3100, 3120, 3141, 3163, 3169, 3184, 3193, 3206, 3573
Zero-point energy: 858.0 kJ/mol
Entropy at 298.15 K (vibrations below 60 cm^-1 counted as 60): 526.9 J/(mol K)
Rotational constants (GHz): 1.233, 0.202, 0.193

37
C14H21NS
C -5.22 -0.34 -1.05
S -3.57 -0.95 -1.45
C -2.60 0.56 -1.20
C -1.28 0.35 -1.96
C -0.14 1.29 -1.58
C 0.69 0.86 -0.37
C 1.30 -0.53 -0.58
C 2.42 -0.82 0.38
C 2.23 -1.65 1.49
C 3.27 -1.89 2.39
C 4.52 -1.31 2.19
C 4.72 -0.49 1.09
C 3.68 -0.25 0.19
C -0.07 0.93 0.95
N -1.32 0.18 0.91
C -2.41 0.91 0.27
H -5.51 0.47 -1.72
H -5.28 -0.00 -0.01
H -5.90 -1.17 -1.19
H -3.15 1.38 -1.67
H -0.96 -0.68 -1.81
H -1.50 0.44 -3.03
H 0.54 1.36 -2.43
H -0.53 2.31 -1.42
H 1.52 1.57 -0.28
H 0.52 -1.28 -0.45
H 1.67 -0.61 -1.60
H 1.27 -2.11 1.65
H 3.10 -2.53 3.24
H 5.32 -1.50 2.88
H 5.69 -0.04 0.92
H 3.85 0.39 -0.67
H 0.55 0.52 1.74
H -0.26 1.99 1.20
H -1.59 -0.09 1.84
H -3.34 0.70 0.81
H -2.24 1.99 0.35

## O=C=C(CC(F)(F)F)Oc1ccccc1, C10H7F3O2

Vibrational wavenumbers, cm⁻¹: 21, 33, 42, 64, 88, 151, 158, 213, 308, 342, 356, 398, 419, 454, 495, 513, 540, 542, 600, 620, 666, 702, 714, 766, 790, 839, 850, 872, 911, 931, 982, 1001, 1017, 1043, 1098, 1116, 1171, 1179, 1182, 1224, 1263, 1303, 1307, 1326, 1352, 1387, 1435, 1458, 1492, 1526, 1642, 1650, 2194, 3064, 3125, 3187, 3194, 3204, 3210, 3216
Zero-point energy: 400.4 kJ/mol
Entropy at 298.15 K (vibrations below 60 cm^-1 counted as 60): 484.4 J/(mol K)
Rotational constants (GHz): 0.945, 0.361, 0.305

22
C10H7F3O2
O 0.19 -0.52 -3.89
C 0.04 -0.07 -2.83
C -0.13 0.46 -1.63
C 0.49 1.75 -1.22
C -0.46 2.92 -1.27
F 0.16 4.04 -0.87
F -0.92 3.13 -2.50
F -1.51 2.74 -0.47
O -1.01 -0.18 -0.77
C -0.45 -0.84 0.31
C 0.89 -1.17 0.39
C 1.35 -1.85 1.52
C 0.48 -2.20 2.54
C -0.87 -1.87 2.43
C -1.34 -1.19 1.32
H 0.88 1.68 -0.21
H 1.33 2.00 -1.88
H 1.57 -0.91 -0.41
H 2.40 -2.11 1.58
H 0.85 -2.74 3.41
H -1.55 -2.14 3.22
H -2.38 -0.91 1.22

## OCC(CO)CF, C4H9FO2

Vibrational wavenumbers, cm⁻¹: 78, 125, 160, 222, 248, 260, 322, 388, 504, 538, 700, 818, 938, 954, 986, 1013, 1058, 1106, 1159, 1172, 1210, 1251, 1258, 1293, 1325, 1389, 1400, 1438, 1457, 1461, 1513, 1520, 1530, 3004, 3022, 3044, 3075, 3081, 3091, 3145, 3788, 3867
Zero-point energy: 358.4 kJ/mol
Entropy at 298.15 K (vibrations below 60 cm^-1 counted as 60): 366.6 J/(mol K)
Rotational constants (GHz): 3.236, 2.035, 1.570

16
C4H9FO2
O -0.05 0.14 -1.83
C 0.14 1.08 -0.77
C 0.08 0.34 0.55
C -1.24 -0.41 0.73
O -1.33 -1.58 -0.06
C 1.26 -0.59 0.73
F 2.44 0.15 0.75
H 0.08 0.58 -2.67
H 1.11 1.57 -0.88
H -0.64 1.84 -0.80
H 0.14 1.10 1.34
H -2.07 0.27 0.53
H -1.33 -0.74 1.77
H -1.13 -1.31 -0.97
H 1.19 -1.13 1.67
H 1.33 -1.31 -0.09

## CC(C)[C@@]12C[C@@H]3CCC[C@@H]3C[C@@H]1COCO2, C14H24O2

Vibrational wavenumbers, cm⁻¹: 52, 91, 106, 132, 169, 191, 208, 230, 247, 268, 279, 317, 320, 350, 368, 399, 431, 436, 487, 509, 541, 547, 570, 602, 628, 712, 774, 786, 845, 868, 889, 904, 921, 925, 933, 939, 949, 962, 975, 1005, 1028, 1035, 1041, 1045, 1075, 1084, 1097, 1110, 1126, 1150, 1160, 1181, 1186, 1199, 1205, 1211, 1217, 1250, 1252, 1278, 1287, 1296, 1309, 1316, 1333, 1335, 1342, 1346, 1354, 1358, 1367, 1378, 1384, 1396, 1401, 1403, 1408, 1424, 1442, 1487, 1493, 1494, 1495, 1499, 1505, 1509, 1514, 1516, 1520, 1527, 2968, 2992, 3006, 3025, 3030, 3034, 3035, 3036, 3038, 3038, 3040, 3045, 3061, 3080, 3088, 3092, 3096, 3101, 3104, 3105, 3110, 3117, 3138, 3140
Zero-point energy: 961.5 kJ/mol
Entropy at 298.15 K (vibrations below 60 cm^-1 counted as 60): 491.5 J/(mol K)
Rotational constants (GHz): 0.831, 0.431, 0.343

40
C14H24O2
C 2.55 0.37 2.10
C 1.29 -0.42 1.80
C 1.66 -1.79 1.25
C 0.31 0.35 0.88
C 0.83 0.47 -0.56
C 0.24 -0.54 -1.54
C 0.71 -0.28 -2.99
C -0.56 -0.31 -3.85
C -1.61 0.26 -2.91
C -1.31 -0.45 -1.59
C -1.88 0.21 -0.34
C -1.11 -0.26 0.89
C -1.83 0.08 2.19
O -1.81 1.47 2.44
C -0.48 1.90 2.52
O 0.20 1.72 1.31
H 3.18 -0.18 2.80
H 2.33 1.35 2.53
H 3.14 0.54 1.19
H 0.77 -0.59 2.75
H 2.24 -1.70 0.33
H 2.29 -2.32 1.97
H 0.80 -2.42 1.04
H 0.56 1.47 -0.90
H 1.92 0.42 -0.58
H 0.53 -1.55 -1.24
H 1.46 -1.00 -3.32
H 1.17 0.71 -3.05
H -0.45 0.25 -4.78
H -0.81 -1.34 -4.11
H -2.64 0.10 -3.25
H -1.47 1.33 -2.79
H -1.71 -1.47 -1.65
H -2.94 -0.02 -0.23
H -1.80 1.30 -0.40
H -1.02 -1.35 0.85
H -2.88 -0.22 2.13
H -1.38 -0.44 3.05
H 0.02 1.38 3.34
H -0.50 2.97 2.71

## C=C/C=C(/C=C)C(=O)C#N, C8H7NO

Vibrational wavenumbers, cm⁻¹: 19, 95, 115, 139, 162, 204, 247, 265, 344, 371, 398, 464, 566, 616, 651, 687, 703, 788, 941, 944, 960, 968, 1009, 1033, 1042, 1118, 1174, 1240, 1315, 1335, 1357, 1455, 1462, 1608, 1652, 1669, 1721, 2265, 3147, 3148, 3152, 3170, 3232, 3249, 3252
Zero-point energy: 331.7 kJ/mol
Entropy at 298.15 K (vibrations below 60 cm^-1 counted as 60): 417.0 J/(mol K)
Rotational constants (GHz): 1.949, 0.953, 0.648

17
C8H7NO
C 1.29 -0.78 2.81
C 1.25 -0.13 1.63
C 0.10 -0.26 0.77
C -0.14 0.31 -0.44
C -1.38 0.00 -1.18
C -1.95 -1.20 -1.21
C 0.80 1.27 -1.04
O 1.89 1.58 -0.62
C 0.34 1.90 -2.30
N 0.00 2.42 -3.28
H 0.48 -1.41 3.13
H 2.15 -0.69 3.47
H 2.07 0.49 1.32
H -0.69 -0.90 1.16
H -1.82 0.81 -1.75
H -2.87 -1.36 -1.75
H -1.51 -2.05 -0.71